Enthalpies of isomers (computed, gas phase, 298.15 K)

C7H13NO2 (±1.9 kJ/mol):

isomer,enthalpy above the lowest of these (kJ/mol)
C=CN1CCO[C@H](CO)C1,191.3
C[C@H]1CCC[C@@H]([N+](=O)[O-])C1,267.9
CC(C)C/C=N/CC(=O)O,55.8
COCOC(=N)CC1CC1,227.7
C[C@H](N)C(=O)OCC1CC1,126.1
C=CCC[C@H](CN)C(=O)O,72.4
CC(C)[C@H]1C[C@@H](N)OC1=O,0.0
O=C(NCO)C1CCCC1,22.8

C13H12Cl2N8O (±1.4 kJ/mol):

isomer,enthalpy above the lowest of these (kJ/mol)
O=C(Nc1c[nH]c(Cl)c1)[C@H](c1cnncn1)[C@H](Cl)Cc1nc[nH]n1,7.1
O=C(Nc1c[nH]c(Cl)c1)[C@H](c1cnncn1)[C@@H](Cl)Cc1nc[nH]n1,0.0

C8H16N6O (±3 kJ/mol):

isomer,enthalpy above the lowest of these (kJ/mol)
CO[C@H]1CCN[C@@H](Cc2nn[nH]n2)[C@H]1N,0.0
C[C@H](CNN)[C@@H](O)Cc1cc(N)nnn1,76.1
CN(C)[C@H](/C=N/O)C(C)(C)n1ncnn1,163.2
CN(C)[C@H](C=O)C(C)(C)Nc1nnn[nH]1,54.4
NN[C@]1(CCCc2nn[nH]n2)CC[C@H]1O,119.1

C10H10OS (±0.9 kJ/mol):

isomer,enthalpy above the lowest of these (kJ/mol)
O=C[C@H]1C[C@@H]1/C=C/c1cccs1,0.0
O=C[C@H]1C[C@@H]1/C=C\c1cccs1,3.8
O=C[C@H]1C[C@H]1/C=C\c1cccs1,6.1
O=C[C@H]1C[C@H]1/C=C/c1cccs1,4.1